Geometry, computed (isolated molecules, Å, at the energy minimum)

27
C7H14N4O2
N -1.056 0.803 1.479
H 0.135 1.958 3.404
H 1.399 0.202 0.459
N 0.656 -0.621 -2.016
C -1.605 1.144 2.693
N -0.866 2.037 3.456
H 0.441 -0.371 -2.964
C 1.591 -1.579 -1.758
C -1.867 -0.030 0.605
H -1.565 -1.415 -1.003
H -2.522 0.597 -0.011
H 1.366 1.498 -0.760
H -0.724 2.375 0.133
C 2.239 -2.169 -2.987
H 0.462 2.253 1.432
H 2.011 -3.233 -3.017
H -2.487 -0.669 1.224
O -2.671 0.704 3.084
N -0.093 0.049 -1.044
O 1.883 -1.934 -0.631
H 1.910 -1.706 -3.914
C -0.963 -0.856 -0.287
H 3.317 -2.061 -2.892
C -0.149 1.673 0.748
H -1.215 2.068 4.399
C 0.750 0.841 -0.148
H -0.378 -1.557 0.314

Structure: CC(=O)NN1CCN(C(N)=O)CC1